Computed conformers (gas phase, atoms numbered as in the SMILES, hydrogens last, ±0.4 kJ/mol)

O=C(Nc1ccc2cnncc2n1)[C@H]1CCNC[C@H]1S:

conformer: shape | ΔE (kJ/mol)
- 1: O1-C2-N3-C4 2°; C2-N3-C4-C5 -1°; O1-C2-C14-C15 -83°; C18-C19-S20-H35 58°; C2 on C14 axial; S20 on C19 equatorial | 0.0
- 2: O1-C2-N3-C4 0°; C2-N3-C4-C5 -2°; O1-C2-C14-C15 -173°; C18-C19-S20-H35 -163°; C2 on C14 equatorial; S20 on C19 axial | 0.6
- 3: O1-C2-N3-C4 3°; C2-N3-C4-C5 -3°; O1-C2-C14-C15 177°; C18-C19-S20-H35 55°; C2 on C14 equatorial; S20 on C19 axial | 3.3
- 4: O1-C2-N3-C4 -1°; C2-N3-C4-C5 3°; O1-C2-C14-C15 54°; C18-C19-S20-H35 -71°; C2 on C14 equatorial; S20 on C19 axial | 6.6
- 5: O1-C2-N3-C4 166°; C2-N3-C4-C5 -178°; O1-C2-C14-C15 -12°; C18-C19-S20-H35 76°; C2 on C14 equatorial; S20 on C19 axial | 16.6

O=C(Nc1ccc2cnncc2n1)[C@H]1CCNC[C@@H]1S:

- 1: O1-C2-N3-C4 1°; C2-N3-C4-C5 1°; O1-C2-C14-C15 -84°; C18-C19-S20-H35 165°; C2 on C14 equatorial; S20 on C19 equatorial | 0.0
- 2: O1-C2-N3-C4 -4°; C2-N3-C4-C5 3°; O1-C2-C14-C15 -57°; C18-C19-S20-H35 63°; C2 on C14 equatorial; S20 on C19 equatorial | 3.3
- 3: O1-C2-N3-C4 2°; C2-N3-C4-C5 4°; O1-C2-C14-C15 109°; C18-C19-S20-H35 -68°; C2 on C14 equatorial; S20 on C19 equatorial | 8.3
- 4: O1-C2-N3-C4 1°; C2-N3-C4-C5 1°; O1-C2-C14-C15 -114°; C18-C19-S20-H35 -60°; C2 on C14 axial; S20 on C19 axial | 12.1

O=C(/C=C/[C@H](O)S)OC(F)(F)F:

- 1: O1-C2-C3-C4 0°; C3-C4-C5-O6 7°; C4-C5-O6-H16 -169°; C4-C5-S7-H17 56°; O1-C2-O8-C9 0° | 0.0
- 2: O1-C2-C3-C4 -180°; C3-C4-C5-O6 7°; C4-C5-O6-H16 -168°; C4-C5-S7-H17 56°; O1-C2-O8-C9 0° | 1.3
- 3: O1-C2-C3-C4 180°; C3-C4-C5-O6 1°; C4-C5-O6-H16 -80°; C4-C5-S7-H17 -168°; O1-C2-O8-C9 -1° | 5.8
- 4: O1-C2-C3-C4 3°; C3-C4-C5-O6 -128°; C4-C5-O6-H16 -167°; C4-C5-S7-H17 56°; O1-C2-O8-C9 0° | 7.1
- 5: O1-C2-C3-C4 -178°; C3-C4-C5-O6 -129°; C4-C5-O6-H16 -168°; C4-C5-S7-H17 57°; O1-C2-O8-C9 1° | 7.9

O=C(/C=C\[C@H](O)S)OC(F)(F)F:

- 1: O1-C2-C3-C4 -5°; C3-C4-C5-O6 -148°; C4-C5-O6-H16 -173°; C4-C5-S7-H17 60°; O1-C2-O8-C9 0° | 0.0
- 2: O1-C2-C3-C4 -9°; C3-C4-C5-O6 -153°; C4-C5-O6-H16 -179°; C4-C5-S7-H17 -86°; O1-C2-O8-C9 0° | 1.4
- 3: O1-C2-C3-C4 3°; C3-C4-C5-O6 38°; C4-C5-O6-H16 -59°; C4-C5-S7-H17 -164°; O1-C2-O8-C9 -1°; hydrogen bond O6-H···O1 1.82 Å | 1.7
- 4: O1-C2-C3-C4 -3°; C3-C4-C5-O6 -143°; C4-C5-O6-H16 -79°; C4-C5-S7-H17 -174°; O1-C2-O8-C9 0° | 6.1